Computed bond dissociation enthalpy by substituent (isolated molecules, 298.15 K, machine-learned potential, ±0.5 kcal/mol)

substituent: molecule | product | bond dissociation enthalpy (kcal/mol)
bromo: CN(C)CC(=N)OCBr | CN(C)[CH]C(=N)OCBr + [H] | 86.8
amino: CN(C)CC(=N)OCN | CN(C)[CH]C(=N)OCN + [H] | 87.5
2-furyl: CN(C)CC(=N)OCc1ccco1 | CN(C)[CH]C(=N)OCc1ccco1 + [H] | 87.6
H: COC(=N)CN(C)C | COC(=N)[CH]N(C)C + [H] | 87.7
dimethylamino: CN(C)COC(=N)CN(C)C | CN(C)[CH]C(=N)OCN(C)C + [H] | 87.8
allyl: C=CCCOC(=N)CN(C)C | C=CCCOC(=N)[CH]N(C)C + [H] | 87.8
4-methylphenyl: Cc1ccc(COC(=N)CN(C)C)cc1 | Cc1ccc(COC(=N)[CH]N(C)C)cc1 + [H] | 87.8

vinyl: C=CCNCN | [CH2]C=C + [NH]CN | 66.9
phenyl: NCNCc1ccccc1 | [NH]CN + [CH2]c1ccccc1 | 69.5
ethynyl: C#CCNCN | C#C[CH2] + [NH]CN | 70.2
cyano: N#CCNCN | [CH2]C#N + [NH]CN | 74.9
formyl: NCNCC=O | [NH]CN + [CH2]C=O | 75.4
methylthio: CSCNCN | [CH2]SC + [NH]CN | 76.4
dimethylamino: CN(C)CNCN | [CH2]N(C)C + [NH]CN | 77.1
mercapto: NCNCS | [NH]CN + [CH2]S | 77.4
amino: NCNCN | [CH2]N + [NH]CN | 77.7
acetyl: CC(=O)CNCN | [CH2]C(C)=O + [NH]CN | 77.9
methoxycarbonyl: COC(=O)CNCN | [CH2]C(=O)OC + [NH]CN | 78.7
carboxy: NCNCC(=O)O | [NH]CN + [CH2]C(=O)O | 78.7
acetamido: CC(=O)NCNCN | [CH2]NC(C)=O + [NH]CN | 79.3
cyclopropyl: NCNCC1CC1 | [NH]CN + [CH2]C1CC1 | 79.5
carbamoyl: NCNCC(N)=O | [NH]CN + [CH2]C(N)=O | 80.2
H: CNCN | [CH3] + [NH]CN | 80.7
methyl: CCNCN | [CH2]C + [NH]CN | 81.5
ethyl: CCCNCN | [CH2]CC + [NH]CN | 81.7
isopropyl: CC(C)CNCN | [CH2]C(C)C + [NH]CN | 81.9
tert-butyl: CC(C)(C)CNCN | [CH2]C(C)(C)C + [NH]CN | 82.6
aminomethyl: NCCNCN | [CH2]CN + [NH]CN | 83.0
benzyl: NCNCCc1ccccc1 | [NH]CN + [CH2]Cc1ccccc1 | 83.3
methoxy: COCNCN | [CH2]OC + [NH]CN | 84.0
trifluoromethyl: NCNCC(F)(F)F | [NH]CN + [CH2]C(F)(F)F | 84.2
hydroxy: NCNCO | [NH]CN + [CH2]O | 84.2
hydroxymethyl: NCNCCO | [NH]CN + [CH2]CO | 84.7
chloro: NCNCCl | [NH]CN + [CH2]Cl | 85.8
methylsulfonyl: CS(=O)(=O)CNCN | [CH2]S(C)(=O)=O + [NH]CN | 86.7
nitro: NCNC[N+](=O)[O-] | [NH]CN + [CH2][N+](=O)[O-] | 87.4
bromo: NCNCBr | [NH]CN + [CH2]Br | 87.5
acetoxy: CC(=O)OCNCN | [CH2]OC(C)=O + [NH]CN | 87.5
fluoro: NCNCF | [NH]CN + [CH2]F | 92.1

hydroxymethyl: CSc1cccc(C(=O)OCCO)c1 | CSc1cc[c]c(C(=O)OCCO)c1 + [H] | 114.0
aminomethyl: CSc1cccc(C(=O)OCCN)c1 | CSc1cc[c]c(C(=O)OCCN)c1 + [H] | 114.1
tert-butyl: CSc1cccc(C(=O)OCC(C)(C)C)c1 | CSc1cc[c]c(C(=O)OCC(C)(C)C)c1 + [H] | 114.2
isopropyl: CSc1cccc(C(=O)OCC(C)C)c1 | CSc1cc[c]c(C(=O)OCC(C)C)c1 + [H] | 114.3
ethyl: CCCOC(=O)c1cccc(SC)c1 | CCCOC(=O)c1[c]ccc(SC)c1 + [H] | 114.3
amino: CSc1cccc(C(=O)OCN)c1 | CSc1cc[c]c(C(=O)OCN)c1 + [H] | 114.3
methyl: CCOC(=O)c1cccc(SC)c1 | CCOC(=O)c1[c]ccc(SC)c1 + [H] | 114.4
acetyl: CSc1cccc(C(=O)OCC(C)=O)c1 | CSc1cc[c]c(C(=O)OCC(C)=O)c1 + [H] | 114.4
phenyl: CSc1cccc(C(=O)OCc2ccccc2)c1 | CSc1cc[c]c(C(=O)OCc2ccccc2)c1 + [H] | 114.4
H: COC(=O)c1cccc(SC)c1 | COC(=O)c1[c]ccc(SC)c1 + [H] | 114.4
dimethylamino: CSc1cccc(C(=O)OCN(C)C)c1 | CSc1cc[c]c(C(=O)OCN(C)C)c1 + [H] | 114.4
cyclopropyl: CSc1cccc(C(=O)OCC2CC2)c1 | CSc1cc[c]c(C(=O)OCC2CC2)c1 + [H] | 114.4
formyl: CSc1cccc(C(=O)OCC=O)c1 | CSc1cc[c]c(C(=O)OCC=O)c1 + [H] | 114.4
vinyl: C=CCOC(=O)c1cccc(SC)c1 | C=CCOC(=O)c1[c]ccc(SC)c1 + [H] | 114.4
carboxy: CSc1cccc(C(=O)OCC(=O)O)c1 | CSc1cc[c]c(C(=O)OCC(=O)O)c1 + [H] | 114.4
methoxycarbonyl: COC(=O)COC(=O)c1cccc(SC)c1 | COC(=O)COC(=O)c1[c]ccc(SC)c1 + [H] | 114.5
methylthio: CSCOC(=O)c1cccc(SC)c1 | CSCOC(=O)c1[c]ccc(SC)c1 + [H] | 114.5
nitro: CSc1cccc(C(=O)OC[N+](=O)[O-])c1 | CSc1cc[c]c(C(=O)OC[N+](=O)[O-])c1 + [H] | 114.5
fluoro: CSc1cccc(C(=O)OCF)c1 | CSc1cc[c]c(C(=O)OCF)c1 + [H] | 114.5
hydroxy: CSc1cccc(C(=O)OCO)c1 | CSc1cc[c]c(C(=O)OCO)c1 + [H] | 114.6
ethynyl: C#CCOC(=O)c1cccc(SC)c1 | C#CCOC(=O)c1[c]ccc(SC)c1 + [H] | 114.6
cyano: CSc1cccc(C(=O)OCC#N)c1 | CSc1cc[c]c(C(=O)OCC#N)c1 + [H] | 114.6
trifluoromethyl: CSc1cccc(C(=O)OCC(F)(F)F)c1 | CSc1cc[c]c(C(=O)OCC(F)(F)F)c1 + [H] | 114.7
chloro: CSc1cccc(C(=O)OCCl)c1 | CSc1cc[c]c(C(=O)OCCl)c1 + [H] | 114.7
acetamido: CSc1cccc(C(=O)OCNC(C)=O)c1 | CSc1cc[c]c(C(=O)OCNC(C)=O)c1 + [H] | 114.8
acetoxy: CSc1cccc(C(=O)OCOC(C)=O)c1 | CSc1cc[c]c(C(=O)OCOC(C)=O)c1 + [H] | 114.8
methoxy: COCOC(=O)c1cccc(SC)c1 | COCOC(=O)c1[c]ccc(SC)c1 + [H] | 115.0
methylsulfonyl: CSc1cccc(C(=O)OCS(C)(=O)=O)c1 | CSc1cc[c]c(C(=O)OCS(C)(=O)=O)c1 + [H] | 115.0
carbamoyl: CSc1cccc(C(=O)OCC(N)=O)c1 | CSc1cc[c]c(C(=O)OCC(N)=O)c1 + [H] | 115.4
mercapto: CSc1cccc(C(=O)OCS)c1 | CSc1cc[c]c(C(=O)OCS)c1 + [H] | 115.5
bromo: CSc1cccc(C(=O)OCBr)c1 | CSc1cc[c]c(C(=O)OCBr)c1 + [H] | 115.6